## Conformers (computed, isolated molecules, atoms numbered as in the SMILES, hydrogens last, ±0.4 kJ/mol)

### C=CO[C@@H](/C=C/CO)[Si](C)(C)C

| conformer | shape | energy above the lowest (kJ/mol) |
| --- | --- | --- |
| 1 | C1-C2-O3-C4 -5°; C2-O3-C4-C5 80°; O3-C4-C5-C6 10°; C5-C6-C7-O8 -120°; C6-C7-O8-H21 53° | 0.00 |
| 2 | C1-C2-O3-C4 -1°; C2-O3-C4-C5 73°; O3-C4-C5-C6 -151°; C5-C6-C7-O8 116°; C6-C7-O8-H21 170° | 3.61 |
| 3 | C1-C2-O3-C4 -179°; C2-O3-C4-C5 74°; O3-C4-C5-C6 11°; C5-C6-C7-O8 -1°; C6-C7-O8-H21 178° | 4.35 |
| 4 | C1-C2-O3-C4 0°; C2-O3-C4-C5 73°; O3-C4-C5-C6 -149°; C5-C6-C7-O8 111°; C6-C7-O8-H21 66° | 4.87 |
| 5 | C1-C2-O3-C4 179°; C2-O3-C4-C5 68°; O3-C4-C5-C6 -135°; C5-C6-C7-O8 118°; C6-C7-O8-H21 -56° | 6.11 |

### C=CO[C@@H](/C=C\CO)[Si](C)(C)C

| conformer | shape | energy above the lowest (kJ/mol) |
| --- | --- | --- |
| 1 | C1-C2-O3-C4 -5°; C2-O3-C4-C5 72°; O3-C4-C5-C6 25°; C5-C6-C7-O8 -104°; C6-C7-O8-H21 57° | 0.00 |
| 2 | C1-C2-O3-C4 -1°; C2-O3-C4-C5 74°; O3-C4-C5-C6 -148°; C5-C6-C7-O8 103°; C6-C7-O8-H21 53° | 5.06 |
| 3 | C1-C2-O3-C4 0°; C2-O3-C4-C5 76°; O3-C4-C5-C6 -154°; C5-C6-C7-O8 13°; C6-C7-O8-H21 179° | 6.15 |
| 4 | C1-C2-O3-C4 1°; C2-O3-C4-C5 146°; O3-C4-C5-C6 25°; C5-C6-C7-O8 -84°; C6-C7-O8-H21 64° | 11.12 |
| 5 | C1-C2-O3-C4 5°; C2-O3-C4-C5 139°; O3-C4-C5-C6 11°; C5-C6-C7-O8 59°; C6-C7-O8-H21 -70° | 12.84 |